# Calculated reaction enthalpies from bond strengths (isolated molecules, 298.15 K, bond dissociation enthalpies in kcal/mol, machine-learned potential, ±0.6 kcal/mol)

O=C1CC(Cc2ccccc2)CN1[N+](=O)[O-] + hydrogen chloride, Cl -> O=C1CC(Cc2cccc(Cl)c2)CN1[N+](=O)[O-] + hydrogen, [H][H]
Broken: C-H in O=C1CC(Cc2ccccc2)CN1[N+](=O)[O-] 112.8, Cl-H in hydrogen chloride, Cl 103.0
Formed: C-Cl in O=C1CC(Cc2cccc(Cl)c2)CN1[N+](=O)[O-] 96.8, H-H in hydrogen, [H][H] 104.1
ΔH = 215.8 - 200.9 = 14.9 kcal/mol

O=C1CC(Cl)CN1C(F)(F)F + hydrogen peroxide, OO -> OC(F)(F)F + O=C1CC(Cl)CN1O
Broken: C-N in O=C1CC(Cl)CN1C(F)(F)F 100.9, O-O in hydrogen peroxide, OO 50.1
Formed: C-O in OC(F)(F)F 114.6, N-O in O=C1CC(Cl)CN1O 69.0
ΔH = 151.0 - 183.6 = -32.6 kcal/mol

O=C1CC(Cl)CN1C1CC1 + chlorine, ClCl -> O=C1CC(Cl)CN1Cl + chlorocyclopropane, ClC1CC1
Broken: N-C in O=C1CC(Cl)CN1C1CC1 103.6, Cl-Cl in chlorine, ClCl 57.8
Formed: N-Cl in O=C1CC(Cl)CN1Cl 63.3, C-Cl in chlorocyclopropane, ClC1CC1 91.7
ΔH = 161.4 - 155.0 = 6.4 kcal/mol

O=C1CC(Cl)CN1S + hydrogen, [H][H] -> O=C1CCCN1S + hydrogen chloride, Cl
Broken: C-Cl in O=C1CC(Cl)CN1S 82.0, H-H in hydrogen, [H][H] 104.1
Formed: C-H in O=C1CCCN1S 98.4, Cl-H in hydrogen chloride, Cl 103.0
ΔH = 186.1 - 201.4 = -15.3 kcal/mol